Torsional energies of C#CC[C@@H]1CCN=N1 (computed, isolated molecules, the rest relaxed at each angle, atoms numbered as in the SMILES, hydrogens last, machine-learned potential, ±0.4 kJ/mol)

| C2-C3-C4-C5 angle (degrees) | torsional energy (kJ/mol) |
| --- | --- |
| 0 | 15 |
| 30 | 6 |
| 60 | 1 |
| 90 | 15 |
| 120 | 27 |
| 150 | 18 |
| 180 | 7 |
| 210 | 10 |
| 240 | 14 |
| 270 | 5 |
| 300 | 0 |
| 330 | 9 |